Computed reaction energies (gas phase, 298.15 K, ±0.02 to 0.05 eV)

reaction	reaction enthalpy (eV)	ΔG (eV)	log10 K
CS(=O)(=O)c1nc(Cc2ccccc2)c[nH]1 + chlorine (ClCl) -> CS(=O)(=O)c1nc(Cc2ccccc2Cl)c[nH]1 + hydrogen chloride (Cl)	-1.289	-1.243	21.0
CS(=O)(=O)c1nc(Cc2ccccc2)c[nH]1 + chlorine (ClCl) -> CS(=O)(=O)c1nc(Cc2cccc(Cl)c2)c[nH]1 + hydrogen chloride (Cl)	-1.271	-1.235	20.9
C=CC(=O)C=CCO + hydroxylamine (NO) -> C=CC(C=CCO)=NO + water (O)	-0.475	-0.393	6.6
C=CC(=O)C=CCO + methane (C) -> propene (C=CC) + O=CC=CCO	0.337	0.261	-4.4
NC(=O)c1cccnn1 + nitric acid (O[N+](=O)[O-]) -> NC(=O)c1ccc([N+](=O)[O-])nn1 + water (O)	-1.055	-1.001	16.9
NC(=O)c1cccnn1 + chlorine (ClCl) -> NC(=O)c1ccc(Cl)nn1 + hydrogen chloride (Cl)	-1.247	-1.227	20.7
c1cscn1 + chlorine (ClCl) -> Clc1cncs1 + hydrogen chloride (Cl)	-1.036	-1.021	17.3
c1cscn1 + nitric acid (O[N+](=O)[O-]) -> O=[N+]([O-])c1nccs1 + water (O)	-1.012	-0.961	16.2
(4-pyridyl)cyclobutane (c1cc(C2CCC2)ccn1) + chlorine (ClCl) -> ClC1(c2ccncc2)CCC1 + hydrogen chloride (Cl)	-1.342	-1.309	22.1
(4-pyridyl)cyclobutane (c1cc(C2CCC2)ccn1) + chlorine (ClCl) -> Clc1cnccc1C1CCC1 + hydrogen chloride (Cl)	-1.271	-1.242	21.0
N#CCNC(=O)CF + water (O) -> NC(=O)CNC(=O)CF	-1.000	-0.482	8.2
N#CCNC(=O)CF + water (O) -> N#CCN + O=C(O)CF	0.299	0.246	-4.2
COC(=O)CNS(=O)(=O)CC(F)(F)F + methane (C) -> CCNS(=O)(=O)CC(F)(F)F + methyl formate (COC=O)	0.359	0.244	-4.1
COC(=O)CNS(=O)(=O)CC(F)(F)F + water (O) -> methanol (CO) + O=C(O)CNS(=O)(=O)CC(F)(F)F	0.239	0.181	-3.1
CC(=O)Nc1cccc(C(N)=O)c1 + water (O) -> acetic acid (CC(=O)O) + NC(=O)c1cccc(N)c1	0.066	0.011	-0.2
CC(=O)Nc1cccc(C(N)=O)c1 + water (O) -> CC(=O)Nc1cccc(C(=O)O)c1 + ammonia (N)	0.014	0.024	-0.4
C=CC(SC#N)C1CCC1 + water (O) -> CC(O)C(SC#N)C1CCC1	-0.491	0.005	-0.1
C=CC(SC#N)C1CCC1 + 1,3-butadiene (C=CC=C) -> N#CSC(C1CC=CCC1)C1CCC1	-1.698	-1.040	17.6
O=S(=O)(NCF)c1cccc(-c2ccccc2)c1 + nitric acid (O[N+](=O)[O-]) -> O=[N+]([O-])c1cccc(-c2cccc(S(=O)(=O)NCF)c2)c1 + water (O)	-1.295	-1.222	20.7
O=S(=O)(NCF)c1cccc(-c2ccccc2)c1 + chlorine (ClCl) -> O=S(=O)(NCF)c1ccc(Cl)c(-c2ccccc2)c1 + hydrogen chloride (Cl)	-1.165	-1.144	19.3
CN(C)C1CCC(=O)C(N)C1 + hydroxylamine (NO) -> CN(C)C1CCC(=NO)C(N)C1 + water (O)	-0.398	-0.328	5.5
CN(C)C1CCC(=O)C(N)C1 + chlorine (ClCl) -> CN(C)C1(Cl)CCC(=O)C(N)C1 + hydrogen chloride (Cl)	-1.591	-1.563	26.4